Geometry and vibrations (computed, gas phase, Å, at the energy minimum):

**C[Si](C)(C)C(=O)[C@]12CNC[C@@H]1CCCCN2, C12H24N2OSi**

Vibrational wavenumbers, cm⁻¹: 35, 40, 95, 109, 122, 143, 146, 155, 161, 167, 176, 184, 194, 215, 223, 248, 267, 295, 326, 359, 369, 390, 449, 487, 512, 571, 598, 637, 662, 684, 686, 704, 711, 738, 774, 784, 788, 814, 818, 838, 867, 868, 875, 920, 934, 953, 977, 996, 1016, 1037, 1079, 1083, 1097, 1119, 1134, 1144, 1177, 1202, 1224, 1252, 1277, 1284, 1287, 1288, 1293, 1297, 1312, 1320, 1347, 1367, 1377, 1388, 1391, 1396, 1409, 1451, 1454, 1460, 1466, 1468, 1476, 1482, 1486, 1490, 1490, 1494, 1509, 1514, 1516, 1663, 3002, 3008, 3012, 3019, 3021, 3028, 3028, 3029, 3029, 3046, 3065, 3071, 3075, 3088, 3093, 3104, 3107, 3109, 3110, 3119, 3124, 3133, 3514, 3535
Zero-point energy: 220.9 kcal/mol
Entropy at 298.15 K (vibrations below 60 cm^-1 counted as 60): 567.5 J/(mol K)
Rotational constants (GHz): 0.645, 0.434, 0.355

40
C[Si](C)(C)C(=O)[C@]12CNC[C@@H]1CCCCN2 C12H24N2OSi
H -2.65 -0.73 -1.96
H -0.01 -2.16 0.18
C -0.55 0.57 0.67
H -1.23 -2.67 1.33
C 0.26 0.52 -0.61
H -1.11 1.58 -3.37
H 1.29 -2.38 -1.84
H -0.38 0.48 -4.52
C -0.51 -1.87 1.11
H -1.80 -2.20 -1.51
O 1.24 1.25 -0.73
H 2.34 1.07 1.54
N -0.81 2.96 0.74
Si -0.21 -0.43 -2.23
H 1.87 0.71 3.19
H 1.15 3.02 1.52
H -1.97 -0.53 1.59
H -1.98 1.77 -0.54
C -1.54 1.74 0.46
H 2.64 -1.35 2.40
H -2.36 1.62 1.17
C 0.22 1.08 1.90
H -0.29 3.22 -0.09
H -0.41 0.79 2.75
C 1.77 -0.98 1.86
H 0.10 -1.51 3.16
H 2.17 -1.00 -2.49
C -0.27 0.91 -3.53
H -0.12 3.07 2.74
C -1.82 -1.38 -2.22
H 0.65 1.50 -3.51
H -2.00 -1.78 -3.22
H 0.88 -2.86 2.37
H 1.17 -2.00 -3.55
C 1.24 -1.56 -2.55
H 1.98 -1.12 0.80
C 0.17 2.62 1.79
C 1.62 0.52 2.15
N -1.29 -0.67 0.85
C 0.55 -1.83 2.22

**C[Si](C)(C)C(=O)[C@H]1CC[C@H]2[C@H](N)[C@@H](B(O)O)[C@H]2[C@H]1O, C12H24BNO4Si**

Vibrational wavenumbers, cm⁻¹: 26, 32, 53, 68, 75, 86, 104, 126, 142, 144, 158, 164, 166, 176, 187, 192, 207, 215, 252, 263, 285, 291, 321, 339, 371, 382, 401, 459, 473, 489, 523, 543, 584, 589, 604, 623, 640, 668, 683, 704, 713, 751, 764, 772, 782, 788, 827, 859, 868, 870, 884, 888, 941, 951, 955, 970, 989, 1009, 1028, 1035, 1055, 1066, 1094, 1122, 1138, 1143, 1172, 1192, 1210, 1220, 1232, 1250, 1264, 1283, 1289, 1290, 1297, 1305, 1331, 1333, 1358, 1361, 1381, 1384, 1389, 1396, 1415, 1436, 1448, 1455, 1459, 1460, 1467, 1469, 1477, 1485, 1494, 1653, 1668, 2984, 2997, 3012, 3023, 3026, 3030, 3032, 3035, 3038, 3054, 3057, 3066, 3090, 3108, 3112, 3113, 3115, 3121, 3125, 3477, 3558, 3740, 3856, 3898
Zero-point energy: 227.4 kcal/mol
Entropy at 298.15 K (vibrations below 60 cm^-1 counted as 60): 650.0 J/(mol K)
Rotational constants (GHz): 0.662, 0.186, 0.163

43
C[Si](C)(C)C(=O)[C@H]1CC[C@H]2[C@H](N)[C@@H](B(O)O)[C@H]2[C@H]1O C12H24BNO4Si
H 2.98 1.33 -1.75
H 3.98 2.74 -1.41
H 3.69 4.20 1.43
H -4.29 0.53 0.89
H -1.40 -2.65 0.10
H 1.97 4.37 1.07
C 0.91 -0.75 -0.50
O -1.31 -0.53 1.37
H 2.48 3.56 2.55
O -4.37 -0.25 1.44
Si 2.75 2.07 0.62
C -1.23 0.34 0.25
H 0.27 1.23 -1.02
H -4.25 -2.39 2.45
O -3.78 -2.51 1.62
C 4.03 0.94 1.36
H 0.79 -1.44 0.34
C -1.97 -2.43 -0.80
C 1.03 1.27 0.95
C 0.24 0.58 -0.14
C -2.00 -0.28 -0.92
H -3.80 -1.43 -1.28
H 1.98 -0.61 -0.65
H 2.25 2.93 -1.65
C 3.01 2.28 -1.22
N -2.45 -3.62 -1.49
H -3.08 -4.12 -0.86
H 3.84 0.78 2.42
B -3.71 -1.34 0.92
H -2.37 0.53 -1.55
H -0.85 -0.07 2.08
C 0.28 -1.34 -1.76
H -1.66 -1.49 -2.68
H -1.68 -4.26 -1.67
H 0.57 -0.71 -2.61
C -3.03 -1.36 -0.50
H -1.68 1.30 0.51
C -1.24 -1.40 -1.68
H 4.05 -0.04 0.87
O 0.61 1.31 2.11
H 5.03 1.37 1.26
C 2.72 3.71 1.50
H 0.68 -2.33 -1.96

**C[Si](C)(C)C(=O)[C@H]1CC[C@H]2[C@H](N)[C@@H](B(O)O)[C@H]2[C@@H]1O, C12H24BNO4Si**

Vibrational wavenumbers, cm⁻¹: 21, 31, 49, 60, 84, 101, 118, 125, 134, 141, 152, 160, 167, 186, 197, 203, 212, 231, 244, 274, 281, 328, 340, 359, 382, 392, 409, 444, 464, 506, 549, 565, 598, 627, 634, 641, 660, 685, 695, 707, 715, 732, 769, 779, 782, 809, 843, 862, 869, 870, 878, 922, 929, 936, 980, 989, 1025, 1054, 1065, 1086, 1092, 1106, 1116, 1132, 1148, 1151, 1156, 1173, 1181, 1221, 1243, 1261, 1268, 1288, 1290, 1291, 1291, 1298, 1308, 1313, 1341, 1360, 1370, 1380, 1396, 1408, 1434, 1451, 1455, 1460, 1461, 1461, 1468, 1470, 1478, 1500, 1506, 1655, 1670, 3004, 3006, 3016, 3028, 3029, 3029, 3033, 3034, 3038, 3046, 3066, 3077, 3085, 3107, 3112, 3115, 3119, 3120, 3127, 3496, 3588, 3682, 3767, 3806
Zero-point energy: 228.2 kcal/mol
Entropy at 298.15 K (vibrations below 60 cm^-1 counted as 60): 643.5 J/(mol K)
Rotational constants (GHz): 0.684, 0.177, 0.155

43
C[Si](C)(C)C(=O)[C@H]1CC[C@H]2[C@H](N)[C@@H](B(O)O)[C@H]2[C@@H]1O C12H24BNO4Si
C 0.95 -0.53 1.01
H 1.74 0.27 -2.78
C -1.14 -1.24 3.76
C -1.57 -0.74 0.72
C 0.95 1.78 -0.69
B 0.47 2.66 -3.33
C -0.38 0.21 0.69
C -1.39 -3.61 1.79
C 2.28 1.05 -2.24
O -1.44 1.88 -0.72
H 4.05 0.42 -3.07
N 3.53 1.28 -2.94
H -4.29 -2.10 1.45
H -0.58 0.94 1.48
H -1.69 -4.31 2.57
H -4.17 -0.85 2.68
C 1.86 -0.60 -0.21
C 1.39 2.31 -2.08
H -1.44 -0.21 3.97
H 1.38 -1.19 -1.00
C 2.16 0.80 -0.72
Si -1.97 -1.89 2.22
H 2.07 3.16 -1.91
H 4.12 1.91 -2.41
H 0.74 -1.53 1.39
H 0.95 2.52 0.11
O 1.06 2.70 -4.56
H 3.02 1.24 -0.19
O -2.36 -0.76 -0.22
H 1.47 0.00 1.81
H -1.83 -3.93 0.85
H 2.78 -1.14 0.05
H -1.44 -1.84 4.63
H -2.22 1.31 -0.79
H -0.05 -1.27 3.69
H -0.38 0.28 -1.46
H 1.99 2.46 -4.50
H -1.19 2.74 -2.37
C -0.33 0.99 -0.63
H -4.16 -2.55 3.16
O -0.86 2.89 -3.26
H -0.30 -3.66 1.70
C -3.82 -1.84 2.39

**C[Si](C)(C)C(=O)c1cc([C@H](C2CCCC2)S(C)(=O)=O)ncn1, C15H24N2O3SSi**

Vibrational wavenumbers, cm⁻¹: 14, 19, 27, 40, 55, 60, 72, 80, 107, 115, 123, 133, 149, 151, 158, 164, 171, 197, 204, 209, 216, 233, 234, 263, 280, 288, 338, 362, 388, 403, 417, 468, 504, 512, 549, 591, 632, 635, 657, 679, 686, 710, 710, 726, 736, 772, 775, 780, 804, 838, 857, 860, 872, 873, 891, 902, 914, 929, 964, 975, 980, 983, 990, 1004, 1007, 1015, 1059, 1111, 1123, 1150, 1155, 1182, 1211, 1220, 1226, 1259, 1268, 1274, 1283, 1287, 1292, 1296, 1308, 1328, 1338, 1344, 1350, 1351, 1354, 1371, 1388, 1407, 1454, 1455, 1458, 1462, 1467, 1468, 1468, 1480, 1489, 1495, 1497, 1501, 1524, 1586, 1628, 1686, 3030, 3031, 3033, 3034, 3036, 3045, 3048, 3058, 3061, 3068, 3095, 3106, 3109, 3110, 3117, 3118, 3123, 3125, 3133, 3134, 3168, 3178, 3188, 3216
Zero-point energy: 235.7 kcal/mol
Entropy at 298.15 K (vibrations below 60 cm^-1 counted as 60): 713.8 J/(mol K)
Rotational constants (GHz): 0.459, 0.118, 0.108

46
C[Si](C)(C)C(=O)c1cc([C@H](C2CCCC2)S(C)(=O)=O)ncn1 C15H24N2O3SSi
C -0.06 0.65 1.59
C -1.14 -3.48 -3.03
C 0.81 -0.40 5.05
H 1.29 -0.32 6.03
C -0.85 -2.85 -4.41
C 1.83 -0.09 0.60
H -0.31 -2.62 -1.17
H 2.19 0.99 -2.71
Si 0.20 1.28 4.51
C 0.02 0.22 -0.74
S -0.05 1.61 -3.06
C -0.96 -1.35 -4.19
H -2.01 -1.04 -4.16
N 1.22 0.29 1.72
H 2.34 2.09 3.58
H 0.74 -1.33 -2.88
C 1.59 1.25 -3.58
H 1.54 -0.80 4.34
O -0.89 1.70 -4.22
H -0.49 -0.76 -4.97
H -1.45 2.90 5.36
O 0.01 2.72 -2.14
H 1.57 0.44 -4.30
C -1.06 1.94 5.70
H 2.10 2.66 5.23
H -2.16 -3.85 -2.98
H -0.48 -4.32 -2.83
H 2.87 -0.38 0.69
H -1.91 1.26 5.80
N 1.30 -0.15 -0.62
H -0.01 -1.11 5.15
H -0.62 2.08 6.69
C -0.94 -2.34 -2.01
C -0.72 0.64 0.36
H 0.17 -3.10 -4.72
O -1.96 1.33 2.79
C -0.58 0.17 -2.11
H -1.66 0.35 -2.05
H 1.24 3.44 3.91
C 1.60 2.48 4.28
H -1.52 -3.22 -5.19
C -0.34 -1.17 -2.81
H 1.95 2.16 -4.04
H -1.75 0.95 0.29
H -1.90 -2.02 -1.60
C -0.77 1.09 2.85

**C[Si](C)(C)[C@](Br)(NC1(N[C@H]2C[C@H]2F)COC1)c1nsc(Br)n1, C12H19Br2FN4OSSi**

Vibrational wavenumbers, cm⁻¹: 6, 20, 36, 46, 56, 68, 73, 84, 92, 99, 117, 136, 144, 149, 157, 174, 183, 185, 192, 200, 217, 232, 237, 258, 271, 284, 298, 328, 331, 389, 415, 428, 477, 519, 547, 581, 610, 620, 638, 647, 690, 693, 701, 707, 711, 728, 763, 773, 788, 822, 833, 836, 843, 864, 872, 874, 877, 900, 951, 970, 981, 1005, 1032, 1034, 1060, 1062, 1091, 1119, 1133, 1156, 1159, 1164, 1184, 1218, 1243, 1263, 1273, 1291, 1293, 1299, 1306, 1332, 1371, 1390, 1419, 1421, 1451, 1456, 1458, 1464, 1466, 1476, 1478, 1493, 1502, 1507, 1526, 1543, 3028, 3032, 3033, 3048, 3056, 3110, 3112, 3114, 3116, 3119, 3122, 3137, 3137, 3144, 3153, 3203, 3252, 3540, 3557
Zero-point energy: 194.2 kcal/mol
Entropy at 298.15 K (vibrations below 60 cm^-1 counted as 60): 726.8 J/(mol K)
Rotational constants (GHz): 0.280, 0.114, 0.102

41
C[Si](C)(C)[C@](Br)(NC1(N[C@H]2C[C@H]2F)COC1)c1nsc(Br)n1 C12H19Br2FN4OSSi
C 1.41 -1.27 -0.35
H 2.90 -0.05 -1.42
C 2.73 -1.08 -1.10
H 0.23 -1.48 -2.27
C -0.42 0.46 -0.49
N 1.00 1.13 -2.36
C 0.29 3.22 0.48
H 0.55 3.51 -0.54
H 1.18 2.82 0.96
H -1.23 -2.12 2.67
F 0.44 -1.05 3.09
N 0.70 -0.09 0.12
H 0.63 -3.03 -1.49
H -1.87 2.29 2.79
H -2.40 3.03 -1.33
N 1.62 -2.13 0.80
Si -1.10 1.97 0.50
C -2.61 2.66 -0.33
H -3.40 1.91 -0.41
O 2.29 -1.92 -2.18
C 0.45 -2.75 1.33
S 0.88 1.64 -3.92
H 1.57 -3.36 3.13
H 0.67 -0.08 1.13
H 3.62 -1.48 -0.60
H -0.01 4.13 1.02
H 0.05 -4.35 2.86
H -0.61 1.06 2.78
C -0.83 1.48 -3.90
C -0.22 0.86 -1.92
H -0.26 -3.18 0.63
H -2.25 0.66 2.25
C -0.16 -2.16 2.56
C 0.59 -3.44 2.67
Br -1.90 1.90 -5.35
H -2.99 3.50 0.27
C 0.95 -2.00 -1.64
H 2.32 -2.83 0.58
Br -2.04 -0.88 -0.51
N -1.28 1.06 -2.76
C -1.48 1.43 2.24

**C[Si](C)(C)[C@](Br)(NC1(N[C@@H]2C[C@@H]2F)COC1)c1nsc(Br)n1, C12H19Br2FN4OSSi**

Vibrational wavenumbers, cm⁻¹: 19, 33, 40, 54, 58, 68, 76, 85, 93, 108, 127, 144, 147, 157, 170, 174, 187, 190, 193, 200, 217, 232, 237, 240, 262, 289, 290, 329, 337, 368, 401, 421, 461, 521, 540, 562, 577, 618, 629, 638, 687, 694, 701, 709, 711, 732, 758, 774, 785, 821, 823, 831, 847, 862, 871, 873, 878, 898, 950, 962, 989, 1010, 1017, 1034, 1059, 1060, 1091, 1117, 1136, 1156, 1164, 1187, 1191, 1215, 1259, 1273, 1287, 1287, 1290, 1295, 1304, 1336, 1372, 1394, 1420, 1433, 1452, 1458, 1462, 1467, 1472, 1479, 1481, 1496, 1500, 1511, 1524, 1545, 3024, 3025, 3033, 3052, 3062, 3104, 3105, 3115, 3118, 3118, 3121, 3122, 3125, 3142, 3152, 3191, 3250, 3530, 3582
Zero-point energy: 194.2 kcal/mol
Entropy at 298.15 K (vibrations below 60 cm^-1 counted as 60): 725.4 J/(mol K)
Rotational constants (GHz): 0.216, 0.123, 0.113

41
C[Si](C)(C)[C@](Br)(NC1(N[C@@H]2C[C@@H]2F)COC1)c1nsc(Br)n1 C12H19Br2FN4OSSi
C 0.77 -3.37 -1.92
O 1.77 1.23 3.29
C 0.75 -0.83 -0.06
H 1.60 -2.92 -2.46
H 1.17 -4.06 -1.19
H -1.05 -3.24 0.92
Si -0.29 -2.07 -1.13
H 1.06 -0.76 3.23
H -0.28 3.05 0.42
C -2.46 3.20 0.86
H 1.75 2.48 1.58
H 0.15 -3.93 -2.64
H 2.46 0.85 1.36
H -0.04 0.41 4.04
F -2.81 0.90 0.14
C 3.00 0.43 -2.52
H -1.74 -0.24 -1.95
C 0.69 0.26 3.24
Br 4.28 0.15 -3.84
H -1.78 -1.63 -3.04
C 1.69 1.43 1.86
C -1.53 -2.83 0.03
N 1.37 1.35 -1.00
C 1.58 0.05 -0.94
C -1.11 2.53 0.88
H -2.55 4.21 0.48
H -2.05 -3.64 -0.48
H -2.30 -2.12 0.35
H -0.69 2.25 2.84
H -0.94 -0.62 1.04
N 2.49 -0.52 -1.80
N -0.09 -0.14 0.80
S 2.36 1.97 -2.16
C 0.28 0.78 1.85
C -2.17 2.09 -0.08
H -2.03 2.27 -1.14
H -3.11 2.95 1.68
H -0.41 -0.53 -3.07
N -0.83 1.69 2.01
C -1.13 -1.02 -2.42
Br 2.14 -2.06 0.93